Relaxed molecules: calculated positions (Å); atoms in no particular order

H1: at (1.202, 0.864, 3.127)
N2: at (-2.020, -1.692, 1.340)
C3: at (-0.208, -1.398, -0.524)
C4: at (0.426, 0.861, 2.376)
H5: at (-0.463, -2.022, -1.377)
C6: at (-1.215, -1.571, 0.521)
H7: at (-0.579, 0.615, 2.692)
N8: at (0.314, 0.364, -2.139)
C9: at (0.699, 1.148, 1.104)
H10: at (0.752, -1.750, -0.142)
C11: at (-0.327, 1.156, 0.005)
H12: at (-0.287, 2.091, -0.552)
H13: at (-1.324, 1.050, 0.433)
C14: at (-0.076, 0.040, -0.967)
H15: at (1.716, 1.375, 0.808)
H16: at (0.809, -0.368, -3.775)
O17: at (0.578, -0.764, -2.933)

Bonds of each atom but hydrogen, with their lengths:
N2: C6 1.155
C3: H5 1.087, C6 1.462, H10 1.092, C14 1.510
C4: H1 1.080, H7 1.082, C9 1.332
C6: N2 1.155, C3 1.462
N8: C14 1.277, O17 1.404
C9: C4 1.332, C11 1.504, H15 1.083
C11: C9 1.504, H12 1.089, H13 1.090, C14 1.501
C14: C3 1.510, N8 1.277, C11 1.501
O17: N8 1.404, H16 0.959

Double bonds: C4=C9, N8=C14
Triple bond: N2#C6

C14=N8 Z: C3 and O17 on the same side

SMILES: C=CC/C(CC#N)=N/O

Atoms in the order of the SMILES: C4, C9, C11, C14, C3, C6, N2, N8, O17

F1: at (-0.549, 4.453, 0.875)
H2: at (1.821, 2.332, 0.053)
H3: at (2.068, 1.027, 1.207)
H4: at (0.595, 0.797, -1.465)
H5: at (0.217, 2.421, 1.939)
H6: at (-1.609, 0.724, 2.015)
O7: at (0.415, -1.771, -1.249)
H8: at (-1.440, -0.169, -0.301)
C9: at (0.135, -3.900, -2.189)
H10: at (1.207, -1.353, 0.606)
C11: at (1.222, 0.383, -0.673)
C12: at (1.389, 1.411, 0.442)
H13: at (0.070, -4.948, -1.921)
H14: at (-1.233, -1.476, 0.870)
F15: at (-2.151, 3.925, -0.465)
C16: at (0.298, -3.077, -0.945)
H17: at (-0.037, 0.045, 2.411)
C18: at (-1.398, 3.476, 0.522)
C19: at (0.566, -0.871, -0.135)
C20: at (-0.636, 0.466, 1.599)
O21: at (-0.772, 2.374, 0.116)
O22: at (0.325, -3.510, 0.179)
F23: at (-2.185, 3.267, 1.588)
C24: at (-0.787, -0.562, 0.481)
H25: at (0.980, -3.733, -2.853)
H26: at (-0.765, -3.590, -2.715)
C27: at (0.065, 1.724, 1.116)
H28: at (2.189, 0.138, -1.112)

Bonds of each atom but hydrogen, with their lengths:
F1: C18 1.342
O7: C16 1.346, C19 1.440
C9: H13 1.084, C16 1.500, H25 1.088, H26 1.088
C11: H4 1.092, C12 1.526, C19 1.514, H28 1.090
C12: H2 1.089, H3 1.093, C11 1.526, C27 1.518
F15: C18 1.320
C16: O7 1.346, C9 1.500, O22 1.205
C18: F1 1.342, F15 1.320, O21 1.331, F23 1.341
C19: O7 1.440, H10 1.092, C11 1.514, C24 1.518
C20: H6 1.089, H17 1.093, C24 1.526, C27 1.519
O21: C18 1.331, C27 1.457
O22: C16 1.205
F23: C18 1.341
C24: H8 1.092, H14 1.089, C19 1.518, C20 1.526
C27: H5 1.089, C12 1.518, C20 1.519, O21 1.457

Double bond: C16=O22

C27 [C@@H]: H5, O21, C20 clockwise seen from C12

SMILES: CC(=O)O[C@H]1CC[C@@H](OC(F)(F)F)CC1

Atoms in the order of the SMILES: C9, C16, O22, O7, C19, C11, C12, C27, O21, C18, F15, F1, F23, C20, C24

H1: at (1.077, -0.085, -0.699)
C2: at (1.892, -0.246, 4.138)
C3: at (0.950, -0.637, 1.940)
H4: at (-3.183, 2.267, -5.327)
H5: at (4.117, -1.863, 2.151)
C6: at (-2.140, 2.471, -5.557)
H7: at (1.804, 0.152, 5.139)
H8: at (-3.121, -0.221, -1.513)
C9: at (2.143, -1.257, 1.560)
C10: at (4.166, -0.985, 4.668)
H11: at (-1.695, -0.911, 2.459)
H12: at (-1.790, 3.329, -4.989)
H13: at (2.236, -1.671, 0.565)
S14: at (-1.126, 1.020, -5.219)
C15: at (-0.985, -0.098, -1.272)
C16: at (0.061, -0.234, -0.356)
C17: at (-1.533, 0.760, -3.544)
C18: at (3.200, -1.375, 2.449)
H19: at (-0.067, 0.370, 3.543)
C20: at (-1.494, -0.667, 1.424)
C21: at (-2.543, -0.553, 0.520)
C22: at (0.842, -0.134, 3.241)
H23: at (0.362, 0.092, -2.969)
H24: at (-2.555, 0.989, -3.264)
H25: at (-2.047, 2.680, -6.619)
N26: at (5.046, -1.077, 5.416)
H27: at (-3.559, -0.700, 0.857)
C28: at (-0.175, -0.513, 0.990)
C29: at (-2.296, -0.277, -0.817)
C30: at (-0.666, 0.247, -2.660)
C31: at (3.077, -0.868, 3.744)

Bonds of each atom but hydrogen, with their lengths:
C2: H7 1.081, C22 1.386, C31 1.395
C3: C9 1.397, C22 1.399, C28 1.478
C6: H4 1.087, H12 1.087, S14 1.802, H25 1.086
C9: C3 1.397, H13 1.082, C18 1.386
C10: N26 1.159, C31 1.433
S14: C6 1.802, C17 1.743
C15: C16 1.397, C29 1.399, C30 1.465
C16: H1 1.083, C15 1.397, C28 1.395
C17: S14 1.743, H24 1.084, C30 1.340
C18: H5 1.081, C9 1.386, C31 1.396
C20: H11 1.082, C21 1.389, C28 1.397
C21: C20 1.389, H27 1.080, C29 1.387
C22: C2 1.386, C3 1.399, H19 1.082
N26: C10 1.159
C28: C3 1.478, C16 1.395, C20 1.397
C29: H8 1.081, C15 1.399, C21 1.387
C30: C15 1.465, C17 1.340, H23 1.085
C31: C2 1.395, C10 1.433, C18 1.396

Double bond: C17=C30
Triple bond: C10#N26
Aromatic bonds: C2:C22, C2:C31, C3:C9, C3:C22, C9:C18, C15:C16, C15:C29, C16:C28, C18:C31, C20:C21, C20:C28, C21:C29

C17=C30 E: S14 and C15 on opposite sides

SMILES: CS/C=C/c1cccc(-c2ccc(C#N)cc2)c1

Atoms in the order of the SMILES: C6, S14, C17, C30, C15, C29, C21, C20, C28, C3, C22, C2, C31, C10, N26, C18, C9, C16

C1: at (-0.592, 0.071, -0.532)
H2: at (2.069, -0.496, -2.195)
C3: at (-0.004, -0.329, -1.657)
H4: at (-0.476, -0.298, 2.656)
H5: at (0.665, 1.888, 2.110)
C6: at (-0.764, 0.315, 1.803)
H7: at (1.646, -1.256, -0.666)
H8: at (-0.846, 2.056, 3.046)
N9: at (1.080, -3.373, -2.924)
C10: at (1.181, -2.363, -2.370)
C11: at (1.299, -1.075, -1.681)
H12: at (-1.841, 0.213, 1.647)
H13: at (-1.520, 0.625, -0.532)
C14: at (-0.415, 1.749, 2.093)
F15: at (-0.934, 2.572, 1.104)
O16: at (-0.054, -0.199, 0.689)
H17: at (-0.490, -0.100, -2.593)

Bonds of each atom but hydrogen, with their lengths:
C1: C3 1.331, H13 1.081, O16 1.361
C3: C1 1.331, C11 1.502, H17 1.079
C6: H4 1.089, H12 1.093, C14 1.504, O16 1.417
N9: C10 1.156
C10: N9 1.156, C11 1.465
C11: H2 1.092, C3 1.502, H7 1.088, C10 1.465
C14: H5 1.089, C6 1.504, H8 1.090, F15 1.387
F15: C14 1.387
O16: C1 1.361, C6 1.417

Double bond: C1=C3
Triple bond: N9#C10

C3=C1 Z: C11 and O16 on the same side

SMILES: N#CC/C=C\OCCF

Atoms in the order of the SMILES: N9, C10, C11, C3, C1, O16, C6, C14, F15